Calculated bond lengths and angles (isolated molecules, atoms numbered as in the SMILES, hydrogens last)

C[C@H]1C[C@@](F)([Si](C)(C)C[N+](=O)[O-])C[C@@H]1CCCc1cccnc1:

bond	length (Å)
C1-C2	1.517
C2-C3	1.529
C3-C4	1.525
C4-F5	1.433
C4-Si6	1.889
Si6-C7	1.859
Si6-C8	1.855
Si6-C9	1.915
C9-N10	1.477
N10=O11	1.226
N10-O12	1.223
C4-C13	1.542
C13-C14	1.537
C14-C15	1.519
C15-C16	1.528
C16-C17	1.534
C17-C18	1.505
C18:C19	1.391
C19:C20	1.390
C20:C21	1.388
C21:N22	1.337
N22:C23	1.334
C14-C2	1.531
C23:C18	1.396
C1-H24	1.090
C1-H25	1.092
C1-H26	1.090
C2-H27	1.095
C3-H28	1.096
C3-H29	1.090
C7-H30	1.090
C7-H31	1.090
C7-H32	1.091
C8-H33	1.091
C8-H34	1.090
C8-H35	1.090
C9-H36	1.086
C9-H37	1.088
C13-H38	1.092
C13-H39	1.092
C14-H40	1.094
C15-H41	1.094
C15-H42	1.093
C16-H43	1.093
C16-H44	1.092
C17-H45	1.092
C17-H46	1.092
C19-H47	1.083
C20-H48	1.081
C21-H49	1.082
C23-H50	1.085

angle	value (degrees)
C1-C2-C3	113.7
C1-C2-C14	114.2
C3-C2-C14	101.7
C2-C3-C4	104.6
C3-C4-F5	107.0
C3-C4-Si6	117.2
C3-C4-C13	105.0
F5-C4-Si6	103.0
F5-C4-C13	107.2
Si6-C4-C13	116.7
C4-Si6-C7	110.2
C4-Si6-C8	110.0
C4-Si6-C9	108.9
C7-Si6-C8	113.0

C[C@H]1C[C@H](F)[C@]2(F)CCCC[C@]2(CS)[C@H]1[Si](C)(C)C:

bond	length (Å)
C1-C2	1.532
C2-C3	1.531
C3-C4	1.513
C4-F5	1.393
C4-C6	1.524
C6-F7	1.410
C6-C8	1.524
C8-C9	1.521
C9-C10	1.521
C10-C11	1.523
C11-C12	1.538
C12-C13	1.556
C13-S14	1.817
C12-C15	1.560
C15-Si16	1.915
Si16-C17	1.874
Si16-C18	1.874
Si16-C19	1.874
C15-C2	1.550
C12-C6	1.553
C1-H20	1.087
C1-H21	1.091
C1-H22	1.090
C2-H23	1.092
C3-H24	1.091
C3-H25	1.091
C4-H26	1.089
C8-H27	1.091
C8-H28	1.088
C9-H29	1.092
C9-H30	1.090
C10-H31	1.091
C10-H32	1.092
C11-H33	1.092
C11-H34	1.089
C13-H35	1.087
C13-H36	1.083
S14-H37	1.336
C15-H38	1.099
C17-H39	1.092
C17-H40	1.092
C17-H41	1.089
C18-H42	1.093
C18-H43	1.091
C18-H44	1.091
C19-H45	1.092
C19-H46	1.092
C19-H47	1.090

angle	value (degrees)
C1-C2-C3	111.1
C1-C2-C15	117.0
C3-C2-C15	110.2
C2-C3-C4	112.5
C3-C4-F5	108.4
C3-C4-C6	112.9
F5-C4-C6	109.0
C4-C6-F7	105.9
C4-C6-C8	111.0
C4-C6-C12	111.7
F7-C6-C8	106.2
F7-C6-C12	107.1
C8-C6-C12	114.3
C6-C8-C9	112.9

C[C@H]1C[C@@H](F)[C@]2(F)CCCC[C@]2(CS)[C@H]1[Si](C)(C)C:

bond	length (Å)
C1-C2	1.525
C2-C3	1.527
C3-C4	1.507
C4-F5	1.391
C4-C6	1.528
C6-F7	1.405
C6-C8	1.522
C8-C9	1.530
C9-C10	1.528
C10-C11	1.530
C11-C12	1.547
C12-C13	1.541
C13-S14	1.817
C12-C15	1.561
C15-Si16	1.939
Si16-C17	1.876
Si16-C18	1.877
Si16-C19	1.878
C15-C2	1.548
C12-C6	1.544
C1-H20	1.088
C1-H21	1.090
C1-H22	1.090
C2-H23	1.094
C3-H24	1.088
C3-H25	1.091
C4-H26	1.090
C8-H27	1.089
C8-H28	1.090
C9-H29	1.090
C9-H30	1.092
C10-H31	1.092
C10-H32	1.091
C11-H33	1.092
C11-H34	1.089
C13-H35	1.084
C13-H36	1.082
S14-H37	1.337
C15-H38	1.097
C17-H39	1.089
C17-H40	1.092
C17-H41	1.092
C18-H42	1.088
C18-H43	1.093
C18-H44	1.090
C19-H45	1.089
C19-H46	1.093
C19-H47	1.090

angle	value (degrees)
C1-C2-C3	111.7
C1-C2-C15	114.9
C3-C2-C15	110.6
C2-C3-C4	109.7
C3-C4-F5	109.6
C3-C4-C6	113.8
F5-C4-C6	108.4
C4-C6-F7	106.3
C4-C6-C8	110.5
C4-C6-C12	111.5
F7-C6-C8	107.6
F7-C6-C12	107.5
C8-C6-C12	113.1
C6-C8-C9	111.6

C[C@H]1C[C@@H](F)[C@]2(F)CCCC[C@]2(CS)[C@@H]1[Si](C)(C)C:

bond	length (Å)
C1-C2	1.527
C2-C3	1.527
C3-C4	1.499
C4-F5	1.392
C4-C6	1.521
C6-F7	1.405
C6-C8	1.523
C8-C9	1.526
C9-C10	1.524
C10-C11	1.527
C11-C12	1.547
C12-C13	1.552
C13-S14	1.815
C12-C15	1.555
C15-Si16	1.922
Si16-C17	1.872
Si16-C18	1.880
Si16-C19	1.878
C15-C2	1.548
C12-C6	1.553
C1-H20	1.087
C1-H21	1.091
C1-H22	1.090
C2-H23	1.096
C3-H24	1.092
C3-H25	1.091
C4-H26	1.091
C8-H27	1.090
C8-H28	1.088
C9-H29	1.090
C9-H30	1.093
C10-H31	1.091
C10-H32	1.092
C11-H33	1.093
C11-H34	1.091
C13-H35	1.087
C13-H36	1.084
S14-H37	1.336
C15-H38	1.096
C17-H39	1.092
C17-H40	1.088
C17-H41	1.092
C18-H42	1.093
C18-H43	1.090
C18-H44	1.090
C19-H45	1.092
C19-H46	1.092
C19-H47	1.089

angle	value (degrees)
C1-C2-C3	107.4
C1-C2-C15	112.9
C3-C2-C15	110.7
C2-C3-C4	110.7
C3-C4-F5	109.7
C3-C4-C6	112.2
F5-C4-C6	108.9
C4-C6-F7	106.2
C4-C6-C8	110.4
C4-C6-C12	111.4
F7-C6-C8	106.7
F7-C6-C12	107.9
C8-C6-C12	113.9
C6-C8-C9	112.1

C[C@H]1C[C@H](F)[C@H]2[C@H]1c1cccnc1[C@H]2N(C)C:

bond	length (Å)
C1-C2	1.523
C2-C3	1.564
C3-C4	1.538
C4-F5	1.394
C4-C6	1.514
C6-C7	1.531
C7-C8	1.498
C8:C9	1.383
C9:C10	1.394
C10:C11	1.389
C11:N12	1.341
N12:C13	1.327
C13-C14	1.528
C14-N15	1.462
N15-C16	1.455
N15-C17	1.457
C7-C2	1.534
C13:C8	1.404
C14-C6	1.539
C1-H18	1.089
C1-H19	1.090
C1-H20	1.091
C2-H21	1.090
C3-H22	1.088
C3-H23	1.091
C4-H24	1.089
C6-H25	1.098
C7-H26	1.094
C9-H27	1.082
C10-H28	1.080
C11-H29	1.082
C14-H30	1.101
C16-H31	1.085
C16-H32	1.088
C16-H33	1.102
C17-H34	1.099
C17-H35	1.086
C17-H36	1.089

angle	value (degrees)
C1-C2-C3	111.6
C1-C2-C7	113.9
C3-C2-C7	102.1
C2-C3-C4	107.9
C3-C4-F5	108.3
C3-C4-C6	101.4
F5-C4-C6	111.7
C4-C6-C7	101.7
C4-C6-C14	132.9
C7-C6-C14	105.3
C6-C7-C8	101.0
C6-C7-C2	103.1
C8-C7-C2	126.4
C7-C8-C9	133.1

C[C@H]1C[C@H](F)[C@H]2[C@@H]1c1cccnc1[C@@H]2N(C)C:

bond	length (Å)
C1-C2	1.519
C2-C3	1.532
C3-C4	1.513
C4-F5	1.401
C4-C6	1.524
C6-C7	1.558
C7-C8	1.501
C8:C9	1.387
C9:C10	1.391
C10:C11	1.392
C11:N12	1.338
N12:C13	1.333
C13-C14	1.517
C14-N15	1.466
N15-C16	1.457
N15-C17	1.453
C7-C2	1.549
C13:C8	1.394
C14-C6	1.540
C1-H18	1.091
C1-H19	1.090
C1-H20	1.090
C2-H21	1.092
C3-H22	1.089
C3-H23	1.094
C4-H24	1.089
C6-H25	1.090
C7-H26	1.094
C9-H27	1.082
C10-H28	1.080
C11-H29	1.082
C14-H30	1.090
C16-H31	1.090
C16-H32	1.095
C16-H33	1.089
C17-H34	1.089
C17-H35	1.090
C17-H36	1.099

angle	value (degrees)
C1-C2-C3	114.0
C1-C2-C7	113.8
C3-C2-C7	103.6
C2-C3-C4	103.4
C3-C4-F5	108.0
C3-C4-C6	104.1
F5-C4-C6	109.5
C4-C6-C7	104.3
C4-C6-C14	115.0
C7-C6-C14	108.6
C6-C7-C8	103.5
C6-C7-C2	106.6
C8-C7-C2	115.1
C7-C8-C9	129.7